## Computed reaction thermochemistry (isolated molecules, 298.15 K, from a machine-learned potential, ±0.6 kcal/mol)

| reaction | reaction enthalpy (kcal/mol) |
| --- | --- |
| COC(=O)C(=O)CC=O + C#N → COC(=O)C(O)(C#N)CC=O | -15.6 |
| COC(=O)C(=O)CC=O + CO → COC(=O)C(=O)CC(O)OC | -14.1 |
| COC(=O)C(=O)CC=O + CO → COC(=O)C(O)(CC=O)OC | -15.5 |
| COC(=O)C(=O)CC=O + CN → CN=CCC(=O)C(=O)OC + O | -6.6 |
| COCC1CN1S + ClCl → SN1CC1COCCl + Cl | -31.9 |
| COCC1CN1S + ClCl → COCC1(Cl)CN1S + Cl | -28.8 |
| COCC1CN1S + C → CC1CN1S + COC | 4.8 |
| COC(=O)CNC(=O)OCS + C → CNC(=O)OCS + COC(C)=O | 3.3 |
| COC(=O)CNC(=O)OCS + O → COC(=O)CN + O=C(O)OCS | 8.6 |
| COC(=O)CNC(=O)OCS + ClCl → COC(=O)CNC(=O)OC(S)Cl + Cl | -25.5 |
| COC(=O)CNC(=O)OCS + O → COC(=O)CNC(=O)O + OCS | 3.0 |
| CCn1cccc1 + ClCl → CC(Cl)n1cccc1 + Cl | -30.3 |
| CCn1cccc1 + O[N+](=O)[O-] → CCn1ccc([N+](=O)[O-])c1 + O | -31.9 |
| CCn1cccc1 + ClCl → CCn1ccc(Cl)c1 + Cl | -27.6 |
| CCn1cccc1 + ClCl → CCn1cccc1Cl + Cl | -27.9 |